# Electron affinities of radicals, computed (gas phase, 298.15 K, ±2 kJ/mol)

radical: anion | electron affinity (kJ/mol)
CC(=O)NCN[CH]S(C)(=O)=O: CC(=O)NCN[CH-]S(C)(=O)=O | 188.8
[CH2]C(=O)NCNCS(C)(=O)=O: [CH2-]C(=O)NCNCS(C)(=O)=O | 203.0
[CH2]S(=O)(=O)CNCNC(C)=O: [CH2-]S(=O)(=O)CNCNC(C)=O | 267.4
CC(=O)[N]CNCS(C)(=O)=O: CC(=O)[N-]CNCS(C)(=O)=O | 309.8